Calculated positions (Å), molecules relaxed and distorted. Atoms in the order of the SMILES, hydrogens last

# O=C(CF)C(=O)Cc1ccc([N+](=O)[O-])cc1

Relaxed:
atom x y z
O1 2.485 1.424 0.601
C2 1.926 1.082 1.613
C3 2.621 0.424 2.780
F4 3.949 0.262 2.506
C5 0.422 1.314 1.803
O6 -0.080 1.050 2.872
C7 -0.344 1.832 0.611
C8 -0.667 0.677 -0.308
C9 -1.755 -0.149 -0.021
C10 -2.063 -1.224 -0.841
C11 -1.261 -1.460 -1.948
N12 -1.582 -2.592 -2.827
O13 -0.853 -2.787 -3.787
O14 -2.560 -3.270 -2.542
C15 -0.168 -0.667 -2.254
C16 0.127 0.406 -1.422
H17 2.163 -0.547 2.976
H18 2.501 1.041 3.671
H19 0.259 2.569 0.085
H20 -1.257 2.292 0.983
H21 -2.367 0.054 0.847
H22 -2.903 -1.870 -0.643
H23 0.428 -0.890 -3.124
H24 0.982 1.033 -1.634

0.379 eV higher:
atom x y z
O1 2.485 1.424 0.601
C2 1.926 1.082 1.613
C3 2.621 0.424 2.780
F4 3.949 0.262 2.506
C5 0.422 1.314 1.803
O6 -0.080 1.050 2.872
C7 -0.344 1.832 0.611
C8 -0.667 0.677 -0.308
C9 -1.695 -0.170 -0.108
C10 -2.063 -1.224 -0.841
C11 -1.261 -1.460 -1.948
N12 -1.582 -2.592 -2.827
O13 -0.853 -2.787 -3.787
O14 -2.560 -3.270 -2.542
C15 -0.168 -0.667 -2.254
C16 0.127 0.406 -1.422
H17 2.163 -0.547 2.976
H18 2.501 1.041 3.671
H19 0.259 2.569 0.085
H20 -1.257 2.292 0.983
H21 -2.367 0.054 0.847
H22 -2.903 -1.870 -0.643
H23 0.428 -0.890 -3.124
H24 0.982 1.033 -1.634

# Nc1ccc(CO/C=C/S)cc1

6.794 eV higher:
atom x y z
N1 2.485 -0.714 -2.761
C2 1.823 -0.548 -1.520
C3 1.892 0.750 -0.826
C4 1.300 0.860 0.370
C5 0.605 -0.225 0.726
C6 -0.239 0.200 2.077
O7 -1.588 -0.444 2.380
C8 -2.503 0.195 1.362
C9 -2.349 1.314 0.535
S10 -3.977 1.840 -0.096
C11 0.478 -1.355 0.384
C12 1.201 -1.516 -1.052
H13 2.702 0.058 -3.120
H14 2.152 -1.611 -3.266
H15 2.429 1.524 -1.304
H16 1.287 1.929 0.626
H17 -0.274 1.250 2.381
H18 0.347 -0.319 2.867
H19 -3.427 -0.362 1.655
H20 -1.617 1.839 0.440
H21 -3.614 1.522 -1.457
H22 -0.276 -2.070 0.647
H23 0.953 -2.527 -1.292

Relaxed:
atom x y z
N1 2.580 -0.842 -2.691
C2 1.852 -0.589 -1.528
C3 1.908 0.660 -0.908
C4 1.218 0.886 0.276
C5 0.469 -0.120 0.877
C6 -0.251 0.126 2.173
O7 -1.537 -0.486 2.231
C8 -2.510 0.056 1.470
C9 -2.416 1.102 0.641
S10 -3.883 1.726 -0.112
C11 0.422 -1.368 0.259
C12 1.099 -1.602 -0.927
H13 2.780 -0.023 -3.241
H14 2.208 -1.583 -3.260
H15 2.486 1.456 -1.359
H16 1.262 1.867 0.733
H17 -0.348 1.200 2.358
H18 0.288 -0.319 3.008
H19 -3.449 -0.461 1.612
H20 -1.491 1.626 0.459
H21 -3.577 1.426 -1.381
H22 -0.164 -2.160 0.707
H23 1.052 -2.577 -1.394

# OCC[C@@H](O)[C@H](O)C(F)F

0.166 eV higher:
atom x y z
O1 1.249 -2.054 -0.338
C2 0.190 -1.763 -1.248
C3 -1.041 -1.196 -0.551
C4 -0.773 -0.120 0.499
O5 -0.166 -0.657 1.658
C6 0.013 1.087 -0.010
O7 1.342 0.711 -0.328
C8 0.056 2.163 1.054
F9 -1.180 2.694 1.216
F10 0.873 3.171 0.621
H11 1.762 -1.243 -0.277
H12 -0.072 -2.699 -1.739
H13 0.548 -1.073 -2.012
H14 -1.570 -1.997 -0.033
H15 -1.720 -0.799 -1.309
H16 -1.739 0.275 0.819
H17 0.458 -1.328 1.356
H18 -0.494 1.509 -0.885
H19 1.842 1.512 -0.509
H20 0.462 1.773 2.110

Relaxed:
atom x y z
O1 1.249 -2.054 -0.338
C2 0.190 -1.763 -1.248
C3 -1.041 -1.196 -0.551
C4 -0.773 -0.120 0.499
O5 -0.166 -0.657 1.658
C6 0.013 1.087 -0.010
O7 1.342 0.711 -0.328
C8 0.056 2.163 1.054
F9 -1.180 2.694 1.216
F10 0.873 3.171 0.621
H11 1.762 -1.243 -0.277
H12 -0.072 -2.699 -1.739
H13 0.548 -1.073 -2.012
H14 -1.570 -1.997 -0.033
H15 -1.720 -0.799 -1.309
H16 -1.739 0.275 0.819
H17 0.458 -1.328 1.356
H18 -0.494 1.509 -0.885
H19 1.842 1.512 -0.509
H20 0.424 1.808 2.013

# COC[C@@H]1C(=O)OC[C@H]1Oc1ccccc1

Relaxed:
atom x y z
C1 2.463 2.766 1.895
O2 1.475 1.762 1.824
C3 0.643 1.928 0.697
C4 -0.458 0.891 0.779
C5 -1.316 1.159 2.008
O6 -2.034 2.098 2.188
O7 -1.155 0.170 2.912
C8 -0.136 -0.743 2.486
C9 0.034 -0.539 0.988
O10 -0.818 -1.481 0.353
C11 -0.761 -1.582 -1.007
C12 -1.666 -2.478 -1.578
C13 -1.678 -2.666 -2.949
C14 -0.795 -1.965 -3.768
C15 0.100 -1.076 -3.195
C16 0.126 -0.876 -1.814
H17 2.008 3.757 1.968
H18 3.055 2.576 2.785
H19 3.114 2.739 1.016
H20 0.197 2.928 0.691
H21 1.223 1.802 -0.226
H22 -1.088 0.967 -0.106
H23 0.783 -0.505 3.017
H24 -0.470 -1.750 2.714
H25 1.068 -0.693 0.680
H26 -2.343 -3.011 -0.927
H27 -2.382 -3.363 -3.382
H28 -0.810 -2.110 -4.839
H29 0.790 -0.524 -3.817
H30 0.832 -0.176 -1.395

4.280 eV higher:
atom x y z
C1 2.392 2.755 1.847
O2 1.465 1.747 1.855
C3 0.731 1.923 0.714
C4 -0.418 0.903 0.733
C5 -1.395 1.198 2.045
O6 -1.985 2.018 2.195
O7 -1.142 0.106 2.934
C8 -0.151 -0.736 2.405
C9 0.025 -0.569 1.065
O10 -0.747 -1.406 0.311
C11 -0.734 -1.607 -0.992
C12 -1.645 -2.423 -1.590
C13 -1.655 -2.609 -2.996
C14 -0.747 -2.006 -3.826
C15 0.134 -1.015 -3.183
C16 0.202 -0.955 -1.743
H17 2.015 3.780 2.020
H18 3.055 2.582 2.732
H19 3.094 2.707 1.021
H20 0.171 2.887 0.696
H21 1.239 1.754 -0.260
H22 -1.090 0.981 -0.140
H23 0.826 -0.474 2.998
H24 -0.508 -1.709 2.714
H25 1.060 -0.697 0.700
H26 -2.345 -2.997 -0.904
H27 -2.354 -3.431 -3.423
H28 -0.816 -2.099 -4.822
H29 0.743 -0.507 -3.816
H30 0.841 -0.091 -1.353

# C#CCCSCCC(C)=O

Relaxed:
atom x y z
C1 3.380 0.493 3.168
C2 2.421 0.209 2.495
C3 1.231 -0.089 1.700
C4 0.127 0.935 1.961
S5 -1.355 0.647 0.971
C6 -0.812 1.298 -0.635
C7 -1.336 0.415 -1.751
C8 -0.587 -0.903 -1.842
C9 -1.351 -2.076 -2.386
O10 0.574 -0.987 -1.509
H11 4.232 0.730 3.755
H12 1.487 -0.110 0.640
H13 0.861 -1.084 1.946
H14 0.484 1.948 1.778
H15 -0.194 0.885 3.001
H16 -1.168 2.321 -0.746
H17 0.276 1.298 -0.656
H18 -1.206 0.914 -2.717
H19 -2.406 0.229 -1.640
H20 -1.863 -1.801 -3.310
H21 -0.682 -2.913 -2.559
H22 -2.118 -2.358 -1.664

3.274 eV higher:
atom x y z
C1 3.326 0.510 3.214
C2 2.359 0.279 2.518
C3 1.133 -0.068 1.746
C4 0.178 0.930 2.001
S5 -1.310 0.584 0.971
C6 -0.740 1.317 -0.658
C7 -1.278 0.539 -1.842
C8 -0.673 -0.967 -1.919
C9 -1.365 -1.992 -2.486
O10 0.518 -1.034 -1.482
H11 4.298 0.674 3.696
H12 1.597 -0.039 0.599
H13 0.781 -1.037 1.886
H14 0.447 2.016 1.729
H15 -0.286 0.987 2.936
H16 -1.164 2.421 -0.780
H17 0.173 1.217 -0.814
H18 -1.099 0.949 -2.784
H19 -2.422 0.133 -1.568
H20 -1.940 -1.711 -3.410
H21 -0.642 -2.905 -2.546
H22 -2.046 -2.312 -1.763

# CNC(=O)CBr

Relaxed:
atom x y z
C1 0.618 -0.557 1.738
N2 -0.183 -0.146 0.605
C3 0.367 0.116 -0.592
O4 1.557 0.029 -0.845
C5 -0.546 0.543 -1.728
Br6 -2.443 0.693 -1.326
H7 0.706 0.245 2.470
H8 1.607 -0.811 1.371
H9 0.173 -1.428 2.213
H10 -1.175 -0.021 0.707
H11 -0.226 1.518 -2.079
H12 -0.455 -0.180 -2.532

0.637 eV higher:
atom x y z
C1 0.578 -0.554 1.738
N2 -0.114 -0.116 0.654
C3 0.352 0.116 -0.545
O4 1.511 0.087 -0.913
C5 -0.502 0.498 -1.717
Br6 -2.483 0.717 -1.294
H7 0.704 0.192 2.472
H8 1.614 -0.788 1.336
H9 0.162 -1.434 2.218
H10 -1.195 0.046 0.661
H11 -0.260 1.533 -2.049
H12 -0.434 -0.173 -2.545

# CN(C)CSSCOC(F)(F)F

0.334 eV higher:
atom x y z
C1 1.046 -2.877 0.299
N2 0.388 -1.909 -0.464
C3 1.203 -0.771 -0.801
C4 -0.895 -1.560 0.031
S5 -0.888 -0.768 1.772
S6 -2.222 0.739 1.526
C7 -1.231 2.059 0.964
O8 -0.932 1.949 -0.397
C9 -0.053 2.830 -0.895
F10 -0.547 4.107 -0.766
F11 0.108 2.558 -2.210
F12 1.091 2.798 -0.328
H13 0.377 -3.723 0.546
H14 1.347 -2.493 1.343
H15 1.971 -3.238 -0.218
H16 1.511 -0.233 0.097
H17 0.669 -0.112 -1.446
H18 2.126 -1.086 -1.282
H19 -1.413 -0.866 -0.618
H20 -1.503 -2.461 0.107
H21 -1.834 2.966 1.102
H22 -0.328 2.155 1.589

Relaxed:
atom x y z
C1 1.072 -2.896 0.335
N2 0.376 -1.911 -0.471
C3 1.210 -0.765 -0.784
C4 -0.905 -1.572 0.035
S5 -0.890 -0.769 1.746
S6 -2.247 0.729 1.551
C7 -1.251 2.098 0.985
O8 -0.939 1.920 -0.409
C9 -0.078 2.819 -0.908
F10 -0.518 4.076 -0.778
F11 0.089 2.564 -2.192
F12 1.119 2.770 -0.312
H13 0.422 -3.753 0.505
H14 1.387 -2.495 1.309
H15 1.960 -3.233 -0.196
H16 1.519 -0.211 0.111
H17 0.666 -0.089 -1.439
H18 2.103 -1.111 -1.303
H19 -1.403 -0.848 -0.604
H20 -1.510 -2.471 0.139
H21 -1.849 3.000 1.113
H22 -0.332 2.153 1.563